Calculated positions (Å), relaxed molecules. Atoms in the order of the SMILES, hydrogens last

C#C[C@H]1C[C@H]1CC(=O)O

Positions:
C1 -2.716 0.094 -0.308
C2 -1.647 0.089 -0.866
C3 -0.358 0.088 -1.505
C4 0.479 1.350 -1.477
C5 0.892 0.169 -0.657
C6 0.768 0.219 0.835
C7 0.662 -1.155 1.440
O8 0.839 -2.194 0.863
O9 0.359 -1.093 2.753
H10 -3.664 0.096 0.171
H11 -0.289 -0.522 -2.393
H12 1.045 1.588 -2.363
H13 0.051 2.194 -0.958
H14 1.720 -0.417 -1.026
H15 -0.106 0.793 1.142
H16 1.636 0.707 1.285
H17 0.327 -2.006 3.065

CC(=O)C/C=C\N[N+](=O)[O-]

Positions:
C1 -1.840 0.163 -2.055
C2 -1.197 0.520 -0.749
O3 -1.734 0.303 0.320
C4 0.195 1.124 -0.794
C5 1.219 0.034 -0.597
C6 1.417 -0.587 0.570
N7 0.668 -0.290 1.705
N8 0.904 -0.973 2.874
O9 1.942 -1.604 2.965
O10 0.045 -0.854 3.729
H11 -2.039 1.077 -2.618
H12 -2.767 -0.376 -1.887
H13 -1.154 -0.439 -2.650
H14 0.364 1.631 -1.741
H15 0.267 1.855 0.014
H16 1.826 -0.270 -1.435
H17 2.181 -1.332 0.719
H18 -0.298 0.017 1.629

C5=C6 Z: C4 and N7 on the same side